Isomers (computed, gas phase, 298.15 K):

**C15H15NO (±0.012 eV)**

isomer: ΔH relative to the lowest isomer listed (eV)
COc1ccc([C@@H]2C=C[C@@H](CC#N)C=C2)cc1: 0.030
COc1ccc([C@@H]2C=C[C@H](CC#N)C=C2)cc1: 0.000

**C13H17N7O2SSi (±0.04 eV)**

C[Si](C)(C/N=N/[C@H]1CNc2ccncc21)Cc1nnsc1[N+](=O)[O-]: 2.066
COC(=O)c1nnc2c(c1/N=N/c1cn[nH]n1)C[C@H]([Si](C)(C)C)S2: 0.000

**C10H11FS (±0.01 eV)**

CS/C=C(/C)c1ccc(F)cc1: 0.043
CS/C=C(\C)c1ccc(F)cc1: 0.000

**C10H9BrO2 (±0.02 eV)**

C=Cc1cccc(C(=O)OCBr)c1: 0.623
CC(=O)c1cccc(C(=O)CBr)c1: 0.331
Cc1ccc(C(=O)CC(=O)Br)cc1: 0.174
O=C1O[C@H](c2ccccc2)C[C@H]1Br: 0.068
O=C1O[C@H](Br)C[C@H]1c1ccccc1: 0.000

**C15H18FN3O3 (±0.014 eV)**

CCO[C@]12CC[C@]1(C(=O)Nc1cccc(C=O)c1)N[C@@H](F)N2: 1.588
CCO[C@]12CC[C@@]1(C(=O)Nc1cccc(C=O)c1)N[C@H](F)N2: 0.000
CCO[C@]12CC[C@@]1(C(=O)Nc1cccc(C=O)c1)N[C@@H](F)N2: 0.000

**C7H13BrO4S2 (±0.01 eV)**

CS(=O)(=O)[C@H]1CCCO[C@H](OCBr)S1: 0.079
CS(=O)(=O)[C@H]1CCCO[C@@H](OCBr)S1: 0.000

**C8H13NO (±0.009 eV)**

CC(C)/C=C\C=N/[C@H]1CO1: 0.276
CC(C)/C=C/C=N\[C@H]1CO1: 0.171
CC(C)/C=C\C=N\[C@H]1CO1: 0.077
CC(C)/C=C/C=N/[C@H]1CO1: 0.000

**C5H10O3Si (±0.018 eV)**

COC(=O)/C=C/[C@H](O)[SiH3]: 1.805
CC(=O)OC[SiH2]C(C)=O: 1.041
C=CCO[SiH2]CC(=O)O: 0.000